Computed proton affinities (gas phase, 298.15 K, from a machine-learned potential, ±0.5 kcal/mol)

CC(C)(CCO)C1CC1

| ion formed | atom | proton affinity (kcal/mol) |
| --- | --- | --- |
| CC(C)(CC[OH2+])C1CC1 | O | 201.3 |

CC(C)(CCO)S(C)(=O)=O

| ion formed | atom | proton affinity (kcal/mol) |
| --- | --- | --- |
| CC(C)(CCO)S(C)(=O)=[OH+] | O | 211.3 |